# Reaction enthalpies from bond strengths, calculated (isolated molecules, 298.15 K, bond dissociation enthalpies in kcal/mol, ±0.6 kcal/mol)

O=C(OC[N+](=O)[O-])c1cccc(Br)c1 + C -> CCOC(=O)c1cccc(Br)c1 + O=[NH+][O-]: ΔH 2.1 kcal/mol
  broken: C-N in O=C(OC[N+](=O)[O-])c1cccc(Br)c1 58.2, C-H in C 104.7
  formed: C-C in CCOC(=O)c1cccc(Br)c1 90.4, N-H in O=[NH+][O-] 70.4

O=C(OC[N+](=O)[O-])c1cccc(S)c1 + OO -> O=C(O)c1cccc(S)c1 + O=[N+]([O-])COO: ΔH -6.7 kcal/mol
  broken: C-O in O=C(OC[N+](=O)[O-])c1cccc(S)c1 99.2, O-O in OO 50.1
  formed: C-O in O=C(O)c1cccc(S)c1 109.6, O-O in O=[N+]([O-])COO 46.4

O=C(OCc1ccccc1)c1cccc(Br)c1 + C -> CCOC(=O)c1cccc(Br)c1 + c1ccccc1: ΔH 3.6 kcal/mol
  broken: C-C in O=C(OCc1ccccc1)c1cccc(Br)c1 101.9, C-H in C 104.7
  formed: C-C in CCOC(=O)c1cccc(Br)c1 90.4, C-H in c1ccccc1 112.6